Proton affinities, calculated (isolated molecules, 298.15 K, from a machine-learned potential, ±1.9 kJ/mol)

Brc1cncc(Br)c1:

ion formed,atom,proton affinity (kJ/mol)
Brc1c[nH+]cc(Br)c1,N,890

N#Cc1csc(S)n1:

ion formed,atom,proton affinity (kJ/mol)
N#Cc1csc(S)[nH+]1,N,850
[NH+]#Cc1csc(S)n1,N,798
N#Cc1csc([SH2+])n1,S,707